# Proton affinities, calculated (isolated molecules, 298.15 K, ±2 kJ/mol)

## CN(C)C1NCCCS1

| ion formed | atom | proton affinity (kJ/mol) |
| --- | --- | --- |
| C[NH+](C)C1NCCCS1 | N | 961 |
| CN(C)C1[NH2+]CCCS1 | N | 952 |

## CC(=O)ON1CCC(c2ccccc2)CC1

| ion formed | atom | proton affinity (kJ/mol) |
| --- | --- | --- |
| CC(=O)O[NH+]1CCC(c2ccccc2)CC1 | N | 946 |
| CC(=O)[OH+]N1CCC(c2ccccc2)CC1 | O | 779 |

## CC(C)(C)C1CCc2cnccc21

| ion formed | atom | proton affinity (kJ/mol) |
| --- | --- | --- |
| CC(C)(C)C1CCc2c[nH+]ccc21 | N | 970 |

## COCC(C)OC(=O)CC(F)F

| ion formed | atom | proton affinity (kJ/mol) |
| --- | --- | --- |
| C[OH+]CC(C)OC(=O)CC(F)F | O | 879 |
| COCC(C)OC(=[OH+])CC(F)F | O | 878 |